Bond strengths, computed (isolated molecules, 298.15 K, some bonds left out, ±0.02 eV)

COc1cc(SC)no1

bond,radicals formed,bond dissociation enthalpy (eV)
C-H,COc1[c]c(SC)no1 + [H],5.297
C-O,C[O] + CSc1c[c]on1,4.731
C-H,[CH2]Oc1cc(SC)no1 + [H],4.326
C-H,[CH2]Sc1cc(OC)on1 + [H],4.160
C-S,COc1c[c]no1 + C[S],3.958
C-S,COc1cc([S])no1 + [CH3],3.134
C-O,[CH3] + CSc1cc([O])on1,2.435

CS(=O)(=O)c1cc(Br)no1

bond,radicals formed,bond dissociation enthalpy (eV)
C-H,CS(=O)(=O)c1[c]c(Br)no1 + [H],5.307
C-H,[CH2]S(=O)(=O)c1cc(Br)no1 + [H],4.464
C-Br,CS(=O)(=O)c1c[c]no1 + [Br],3.516
C-S,C[S](=O)=O + Brc1c[c]on1,3.447

CS(=O)(=O)c1cc(C(=O)O)no1

bond,radicals formed,bond dissociation enthalpy (eV)
C-H,CS(=O)(=O)c1[c]c(C(=O)O)no1 + [H],5.406
O-H,CS(=O)(=O)c1cc(C([O])=O)no1 + [H],4.865
C-O,CS(=O)(=O)c1cc([C]=O)no1 + [OH],4.770
C-C,CS(=O)(=O)c1c[c]no1 + O=[C]O,4.610
C-H,[CH2]S(=O)(=O)c1cc(C(=O)O)no1 + [H],4.543
C-S,C[S](=O)=O + O=C(O)c1c[c]on1,3.550
C-S,[CH3] + O=C(O)c1cc([S](=O)=O)on1,3.239

CS(=O)(=O)c1cc(C(=O)O)on1

bond,radicals formed,bond dissociation enthalpy (eV)
C-H,CS(=O)(=O)c1[c]c(C(=O)O)on1 + [H],5.394
O-H,CS(=O)(=O)c1cc(C([O])=O)on1 + [H],4.875
C-O,CS(=O)(=O)c1cc([C]=O)on1 + [OH],4.775
C-C,CS(=O)(=O)c1c[c]on1 + O=[C]O,4.701
C-H,[CH2]S(=O)(=O)c1cc(C(=O)O)on1 + [H],4.575
C-S,C[S](=O)=O + O=C(O)c1c[c]no1,3.521
C-S,[CH3] + O=C(O)c1cc([S](=O)=O)no1,3.257

CS(=O)(=O)c1cc(C=O)no1

bond,radicals formed,bond dissociation enthalpy (eV)
C-H,CS(=O)(=O)c1[c]c(C=O)no1 + [H],5.402
C-H,[CH2]S(=O)(=O)c1cc(C=O)no1 + [H],4.542
C-C,CS(=O)(=O)c1c[c]no1 + [CH]=O,4.351
C-H,CS(=O)(=O)c1cc([C]=O)no1 + [H],4.042
C-S,C[S](=O)=O + O=Cc1c[c]on1,3.540
C-S,[CH3] + O=Cc1cc([S](=O)=O)on1,3.238

CS(=O)(=O)c1cc(CO)no1

bond,radicals formed,bond dissociation enthalpy (eV)
C-H,CS(=O)(=O)c1[c]c(CO)no1 + [H],5.354
O-H,CS(=O)(=O)c1cc(C[O])no1 + [H],4.614
C-C,CS(=O)(=O)c1c[c]no1 + [CH2]O,4.571
C-H,[CH2]S(=O)(=O)c1cc(CO)no1 + [H],4.542
C-O,[CH2]c1cc(S(C)(=O)=O)on1 + [OH],3.639
C-H,CS(=O)(=O)c1cc([CH]O)no1 + [H],3.597
C-S,C[S](=O)=O + OCc1c[c]on1,3.553
C-S,[CH3] + O=[S](=O)c1cc(CO)no1,3.224

CS(=O)(=O)c1cc(Cc2ccccc2)on1

bond,radicals formed,bond dissociation enthalpy (eV)
C-H,CS(=O)(=O)c1[c]c(Cc2ccccc2)on1 + [H],5.367
C-H,CS(=O)(=O)c1cc(Cc2cc[c]cc2)on1 + [H],4.907
C-H,CS(=O)(=O)c1cc(Cc2[c]cccc2)on1 + [H],4.901
C-H,CS(=O)(=O)c1cc(Cc2c[c]ccc2)on1 + [H],4.899
C-H,[CH2]S(=O)(=O)c1cc(Cc2ccccc2)on1 + [H],4.562
C-C,CS(=O)(=O)c1c[c]on1 + [CH2]c1ccccc1,4.398
C-C,[CH2]c1cc(S(C)(=O)=O)no1 + [c]1ccccc1,3.972
C-H,CS(=O)(=O)c1cc([CH]c2ccccc2)on1 + [H],3.575
C-S,C[S](=O)=O + [c]1cc(Cc2ccccc2)on1,3.554
C-S,[CH3] + O=[S](=O)c1cc(Cc2ccccc2)on1,3.276

CS(=O)(=O)c1cc(F)no1

bond,radicals formed,bond dissociation enthalpy (eV)
C-F,CS(=O)(=O)c1c[c]no1 + [F],5.503
C-H,CS(=O)(=O)c1[c]c(F)no1 + [H],5.402
C-H,[CH2]S(=O)(=O)c1cc(F)no1 + [H],4.544
C-S,C[S](=O)=O + Fc1c[c]on1,3.526
C-S,[CH3] + O=[S](=O)c1cc(F)no1,3.244